Isomers, computed (gas phase, 298.15 K, from a machine-learned potential, ±1 kJ/mol)

C5H14N2:

isomer,ΔH relative to the lowest isomer listed (kJ/mol)
CN(C)CCCN,43.2
C[C@@H](CN)N(C)C,39.8
CC(C)CNCN,7.5
NCCCCCN,6.1
C[C@@H](CN)CCN,0.3
CCC(CN)CN,0.0

C7H10NP:

isomer,ΔH relative to the lowest isomer listed (kJ/mol)
C#C/N=C\C=C/P(C)C,11.0
C#C/N=C\C=C\P(C)C,7.1
C#C/N=C/C=C\P(C)C,6.8
C#C/N=C/C=C/P(C)C,0.0

C10H17BrN2O2:

isomer,ΔH relative to the lowest isomer listed (kJ/mol)
COC(=O)[C@@H]1CC[C@]2(Br)[C@@H](N)CC[C@H]2N1,7.5
COC(=O)[C@@H]1CC[C@]2(Br)[C@H](CC[C@@H]2N)N1,6.1
COC(=O)[C@@H]1CC[C@@]2(Br)[C@H](N)CC[C@@H]2N1,0.7
COC(=O)[C@@H]1CC[C@@]2(Br)[C@@H](N)CC[C@H]2N1,0.0